Calculated vibrations (gas phase, harmonic)

**ClCc1ccc(Oc2ccccc2)[nH]1, C11H10ClNO**

Harmonic vibrations (cm^-1): 20, 32, 47, 79, 114, 204, 252, 298, 321, 384, 418, 438, 466, 510, 567, 612, 626, 652, 702, 716, 726, 752, 765, 792, 838, 840, 853, 910, 918, 982, 1000, 1002, 1016, 1025, 1045, 1056, 1101, 1168, 1171, 1186, 1207, 1246, 1267, 1291, 1318, 1326, 1355, 1453, 1474, 1487, 1493, 1527, 1560, 1639, 1642, 1656, 3093, 3165, 3185, 3192, 3202, 3208, 3214, 3249, 3273, 3664
Zero-point energy: 5.082 eV
Entropy at 298.15 K (vibrations below 60 cm^-1 counted as 60): 463.1 J/(mol K)
Rotational constants (GHz): 1.148, 0.323, 0.277

**CCSCCO, C4H10OS**

Harmonic vibrations (cm^-1): 56, 58, 153, 194, 241, 278, 364, 454, 494, 672, 718, 792, 842, 952, 1005, 1031, 1051, 1098, 1107, 1201, 1222, 1273, 1301, 1317, 1380, 1418, 1433, 1455, 1494, 1502, 1511, 1521, 3010, 3046, 3048, 3050, 3092, 3098, 3115, 3125, 3130, 3757
Zero-point energy: 3.785 eV
Entropy at 298.15 K (vibrations below 60 cm^-1 counted as 60): 372.8 J/(mol K)
Rotational constants (GHz): 5.572, 1.437, 1.379

**NS(=O)(=O)c1cn[nH]n1, C2H4N4O2S**

Harmonic vibrations (cm^-1): 32, 138, 158, 298, 325, 356, 419, 469, 523, 566, 579, 666, 706, 728, 890, 894, 987, 1017, 1090, 1136, 1198, 1221, 1240, 1331, 1400, 1438, 1454, 1532, 1594, 3296, 3540, 3660, 3668
Zero-point energy: 2.390 eV
Entropy at 298.15 K (vibrations below 60 cm^-1 counted as 60): 370.4 J/(mol K)
Rotational constants (GHz): 3.308, 1.068, 0.964

**CS(=O)(=O)c1cccc(C(=O)O)c1, C8H8O4S**

Harmonic vibrations (cm^-1): 29, 51, 106, 117, 164, 209, 236, 260, 294, 317, 375, 419, 424, 454, 518, 535, 550, 610, 641, 696, 698, 761, 784, 838, 851, 946, 972, 975, 979, 1015, 1018, 1098, 1109, 1142, 1183, 1186, 1225, 1311, 1341, 1352, 1383, 1397, 1453, 1460, 1462, 1515, 1629, 1647, 1804, 3060, 3166, 3177, 3200, 3212, 3220, 3222, 3776
Zero-point energy: 4.189 eV
Entropy at 298.15 K (vibrations below 60 cm^-1 counted as 60): 453.4 J/(mol K)
Rotational constants (GHz): 1.433, 0.432, 0.358